Computed isomers (gas phase, 298.15 K):

C7H12O2 (±0.008 eV)

isomer: relative enthalpy (eV)
- C1C[C@@H]2COCO[C@@H]2C1: 0.000
- C1C[C@@H]2COCO[C@H]2C1: 0.142

C15H28N2S (±0.012 eV)

- C[C@@H]1CC[C@@H](NC[C@H]2CC[C@H]3CNC[C@H]3C2)CS1: 0.100
- C[C@@H]1CC[C@@H](NC[C@H]2CC[C@@H]3CNC[C@@H]3C2)CS1: 0.000
- C[C@@H]1CC[C@H](NC[C@@H]2CC[C@@H]3CNC[C@H]3C2)CS1: 0.233

C7H8ClFSi (±0.02 eV)

- F[SiH2]Cc1ccc(Cl)cc1: 0.000
- Fc1ccc([SiH2]CCl)cc1: 2.012

C14H22N2OS2 (±0.013 eV)

- CS[C@@H]1CN[C@@H]2[C@H]3CN(C(=O)[C@@H]4CCCSC4)[C@H]3[C@H]21: 1.385
- CS[C@@H]1CN[C@@H]2[C@H]3CN(C(=O)[C@@H]4CCCSC4)[C@H]3[C@@H]21: 0.000
- CS[C@@H]1CN[C@@H]2[C@H]3CN(C(=O)[C@H]4CCCSC4)[C@H]3[C@H]21: 1.255

C6H9NO2 (±0.008 eV)

- C=COC/C=C/C(N)=O: 0.000
- C=COC/C=C\C(N)=O: 0.026

C15H22N4O3 (±0.04 eV)

- CCOc1cncc(/C=C/N(C)[C@@H]2CC[C@H](C(N)=O)OC2)n1: 0.000
- CCO[C@@]1(/C=N\O)CC[C@@H](CNc2ccnc(C(C)=O)n2)C1: 1.222
- O=C(O)[C@@H]1Cc2nnccc2N[C@@H]1NC[C@@H]1CCCCCO1: 0.102
- NCc1cnc(/C=N/[C@@H]2NC[C@@H]3CCO[C@@]34CCC[C@H]4O2)o1: 0.810

C11H12N2O3 (±0.03 eV)

- CC(=O)N[C@@H]1NC(=O)[C@@H]1Oc1ccccc1: 0.000
- CC(=O)N/C=C/Cc1ccc([N+](=O)[O-])cc1: 2.421

C2ClN3O3 (±0.018 eV)

- O=[N+]([O-])c1onnc1Cl: 0.890
- O=[N+]([O-])c1nonc1Cl: 1.357
- O=[N+]([O-])c1noc(Cl)n1: 0.159
- O=[N+]([O-])c1nnc(Cl)o1: 0.000